Effects of one substituent, calculated (gas phase, 298.15 K, machine-learned potential, ±0.6 kcal/mol)

Bond dissociation enthalpy:

{"substituent": "tert-butyl", "molecule": "CC(C)(C)C1CCN(S)C1", "product": "CC(C)(C)[C]1CCN(S)C1 + [H]", "bond_dissociation_enthalpy_kcal_per_mol": 95.5}
{"substituent": "cyano", "molecule": "N#CC1CCN(S)C1", "product": "N#C[C]1CCN(S)C1 + [H]", "bond_dissociation_enthalpy_kcal_per_mol": 89.4}
{"substituent": "chloro", "molecule": "SN1CCC(Cl)C1", "product": "SN1CC[C](Cl)C1 + [H]", "bond_dissociation_enthalpy_kcal_per_mol": 95.8}
{"substituent": "isopropyl", "molecule": "CC(C)C1CCN(S)C1", "product": "CC(C)[C]1CCN(S)C1 + [H]", "bond_dissociation_enthalpy_kcal_per_mol": 96.6}
{"substituent": "formyl", "molecule": "O=CC1CCN(S)C1", "product": "O=C[C]1CCN(S)C1 + [H]", "bond_dissociation_enthalpy_kcal_per_mol": 87.2}
{"substituent": "phenyl", "molecule": "SN1CCC(c2ccccc2)C1", "product": "SN1CC[C](c2ccccc2)C1 + [H]", "bond_dissociation_enthalpy_kcal_per_mol": 84.3}
{"substituent": "bromo", "molecule": "SN1CCC(Br)C1", "product": "SN1CC[C](Br)C1 + [H]", "bond_dissociation_enthalpy_kcal_per_mol": 96.2}
{"substituent": "methylsulfonyl", "molecule": "CS(=O)(=O)C1CCN(S)C1", "product": "CS(=O)(=O)[C]1CCN(S)C1 + [H]", "bond_dissociation_enthalpy_kcal_per_mol": 97.9}
{"substituent": "ethyl", "molecule": "CCC1CCN(S)C1", "product": "CC[C]1CCN(S)C1 + [H]", "bond_dissociation_enthalpy_kcal_per_mol": 96.2}
{"substituent": "carboxy", "molecule": "O=C(O)C1CCN(S)C1", "product": "O=C(O)[C]1CCN(S)C1 + [H]", "bond_dissociation_enthalpy_kcal_per_mol": 90.1}
{"substituent": "methoxycarbonyl", "molecule": "COC(=O)C1CCN(S)C1", "product": "COC(=O)[C]1CCN(S)C1 + [H]", "bond_dissociation_enthalpy_kcal_per_mol": 90.2}
{"substituent": "H", "molecule": "SN1CCCC1", "product": "SN1C[CH]CC1 + [H]", "bond_dissociation_enthalpy_kcal_per_mol": 97.6}

{"substituent": "hydroxymethyl", "molecule": "O=P(O)(O)Oc1cccc(CO)c1", "product": "O=P(O)(O)Oc1cc[c]c(CO)c1 + [H]", "bond_dissociation_enthalpy_kcal_per_mol": 114.3}
{"substituent": "nitro", "molecule": "O=[N+]([O-])c1cccc(OP(=O)(O)O)c1", "product": "O=[N+]([O-])c1[c]ccc(OP(=O)(O)O)c1 + [H]", "bond_dissociation_enthalpy_kcal_per_mol": 116.3}
{"substituent": "4-chlorophenyl", "molecule": "O=P(O)(O)Oc1cccc(-c2ccc(Cl)cc2)c1", "product": "O=P(O)(O)Oc1cc[c]c(-c2ccc(Cl)cc2)c1 + [H]", "bond_dissociation_enthalpy_kcal_per_mol": 113.2}
{"substituent": "cyclobutyl", "molecule": "O=P(O)(O)Oc1cccc(C2CCC2)c1", "product": "O=P(O)(O)Oc1cc[c]c(C2CCC2)c1 + [H]", "bond_dissociation_enthalpy_kcal_per_mol": 112.9}
{"substituent": "allyl", "molecule": "C=CCc1cccc(OP(=O)(O)O)c1", "product": "C=CCc1[c]ccc(OP(=O)(O)O)c1 + [H]", "bond_dissociation_enthalpy_kcal_per_mol": 113.5}
{"substituent": "amino", "molecule": "Nc1cccc(OP(=O)(O)O)c1", "product": "Nc1[c]ccc(OP(=O)(O)O)c1 + [H]", "bond_dissociation_enthalpy_kcal_per_mol": 114.0}
{"substituent": "fluoromethyl", "molecule": "O=P(O)(O)Oc1cccc(CF)c1", "product": "O=P(O)(O)Oc1cc[c]c(CF)c1 + [H]", "bond_dissociation_enthalpy_kcal_per_mol": 113.6}
{"substituent": "methylthio", "molecule": "CSc1cccc(OP(=O)(O)O)c1", "product": "CSc1[c]ccc(OP(=O)(O)O)c1 + [H]", "bond_dissociation_enthalpy_kcal_per_mol": 114.1}
{"substituent": "aminomethyl", "molecule": "NCc1cccc(OP(=O)(O)O)c1", "product": "NCc1[c]ccc(OP(=O)(O)O)c1 + [H]", "bond_dissociation_enthalpy_kcal_per_mol": 113.4}
{"substituent": "isopropenyl", "molecule": "C=C(C)c1cccc(OP(=O)(O)O)c1", "product": "C=C(C)c1[c]ccc(OP(=O)(O)O)c1 + [H]", "bond_dissociation_enthalpy_kcal_per_mol": 112.5}
{"substituent": "tert-butyl", "molecule": "CC(C)(C)c1cccc(OP(=O)(O)O)c1", "product": "CC(C)(C)c1[c]ccc(OP(=O)(O)O)c1 + [H]", "bond_dissociation_enthalpy_kcal_per_mol": 112.1}
{"substituent": "propargyl", "molecule": "C#CCc1cccc(OP(=O)(O)O)c1", "product": "C#CCc1[c]ccc(OP(=O)(O)O)c1 + [H]", "bond_dissociation_enthalpy_kcal_per_mol": 114.2}

Proton affinity:

{"substituent": "benzyl", "molecule": "[N-]=[N+]=NCC(O)CCc1ccccc1", "product": "[N-]=[N+]=NCC([OH2+])CCc1ccccc1", "proton_affinity_kcal_per_mol": 201.7}
{"substituent": "ethynyl", "molecule": "C#CCC(O)CN=[N+]=[N-]", "product": "C#CCC([OH2+])CN=[N+]=[N-]", "proton_affinity_kcal_per_mol": 193.7}
{"substituent": "nitro", "molecule": "[N-]=[N+]=NCC(O)C[N+](=O)[O-]", "product": "[N-]=[N+]=NCC([OH2+])C[N+](=O)[O-]", "proton_affinity_kcal_per_mol": 190.8}
{"substituent": "H", "molecule": "CC(O)CN=[N+]=[N-]", "product": "CC([OH2+])CN=[N+]=[N-]", "proton_affinity_kcal_per_mol": 191.7}
{"substituent": "methyl", "molecule": "CCC(O)CN=[N+]=[N-]", "product": "CCC([OH2+])CN=[N+]=[N-]", "proton_affinity_kcal_per_mol": 193.1}
{"substituent": "hydroxymethyl", "molecule": "[N-]=[N+]=NCC(O)CCO", "product": "[N-]=[N+]=NCC([OH2+])CCO", "proton_affinity_kcal_per_mol": 207.4}